# Computed electron affinities of radicals (gas phase, 298.15 K, ±2 kJ/mol)

radical	anion	electron affinity (kJ/mol)
CS(=O)(=O)[C]1CC(=O)N(S)C1	CS(=O)(=O)[C-]1CC(=O)N(S)C1	238
CS(=O)(=O)C1CC(=O)N([S])C1	CS(=O)(=O)C1CC(=O)N([S-])C1	258
CS(=O)(=O)C1[CH]C(=O)N(S)C1	CS(=O)(=O)C1[CH-]C(=O)N(S)C1	259
[CH2]S(=O)(=O)C1CC(=O)N(S)C1	[CH2-]S(=O)(=O)C1CC(=O)N(S)C1	268